Calculated vibrations of C[C@]12CCC[C@@H]1OCN2, C7H13NO (gas phase, harmonic)

Frequencies (harmonic, cm-1): 159, 175, 223, 238, 301, 345, 378, 467, 531, 602, 663, 714, 758, 793, 868, 879, 897, 923, 946, 980, 984, 1012, 1054, 1065, 1083, 1134, 1178, 1188, 1211, 1220, 1252, 1268, 1272, 1319, 1319, 1340, 1367, 1394, 1410, 1436, 1457, 1492, 1495, 1508, 1515, 1526, 1542, 2925, 3050, 3052, 3062, 3072, 3082, 3105, 3113, 3119, 3129, 3133, 3137, 3497
Zero-point energy: 523 kJ/mol
Entropy at 298.15 K (vibrations below 60 cm^-1 counted as 60): 358.9 J/(mol K)
Rotational constants (GHz): 2.789, 1.621, 1.365